Bond lengths and angles, computed (isolated molecules, atoms numbered as in the SMILES, hydrogens last)

CC(=O)C[C@@H](C)[N+](=O)[O-]:

bond   length (Å)
C1-C2  1.501
C2=O3  1.210
C2-C4  1.518
C4-C5  1.509
C5-C6  1.518
C5-N7  1.512
N7=O8  1.218
N7-O9  1.223

angle     value (degrees)
C1-C2-O3  122.8
C1-C2-C4  116.4
O3-C2-C4  120.8
C2-C4-C5  112.5
C4-C5-C6  113.5
C4-C5-N7  109.6
C6-C5-N7  107.5
C5-N7-O8  116.3
C5-N7-O9  118.5
O8-N7-O9  125.2

CC(=O)NC(C)C:

bond   length (Å)
C1-C2  1.509
C2=O3  1.220
C2-N4  1.357
N4-C5  1.455
C5-C6  1.518
C5-C7  1.522

angle     value (degrees)
C1-C2-O3  122.0
C1-C2-N4  115.8
O3-C2-N4  122.2
C2-N4-C5  122.0
N4-C5-C6  108.9
N4-C5-C7  111.2
C6-C5-C7  112.0

CC(=O)N[C@@H](C)CC(F)(F)F:

bond    length (Å)
C1-C2   1.508
C2=O3   1.220
C2-N4   1.360
N4-C5   1.452
C5-C6   1.519
C5-C7   1.534
C7-C8   1.505
C8-F9   1.342
C8-F10  1.338
C8-F11  1.344

angle       value (degrees)
C1-C2-O3    122.3
C1-C2-N4    115.8
O3-C2-N4    121.9
C2-N4-C5    121.0
N4-C5-C6    109.4
N4-C5-C7    112.0
C6-C5-C7    114.8
C5-C7-C8    116.1
C7-C8-F9    112.5
C7-C8-F10   111.0
C7-C8-F11   112.7
F9-C8-F10   106.8
F9-C8-F11   106.5
F10-C8-F11  106.9

CC(=O)N[C@@H](C)CCO:

bond   length (Å)
C1-C2  1.507
C2=O3  1.226
C2-N4  1.351
N4-C5  1.458
C5-C6  1.519
C5-C7  1.526
C7-C8  1.522
C8-O9  1.411

angle     value (degrees)
C1-C2-O3  121.1
C1-C2-N4  116.2
O3-C2-N4  122.7
C2-N4-C5  123.3
N4-C5-C6  109.0
N4-C5-C7  112.0
C6-C5-C7  111.6
C5-C7-C8  113.8
C7-C8-O9  112.3

CC(=O)N[C@@H](C)CCc1ccccc1:

bond     length (Å)
C1-C2    1.510
C2=O3    1.221
C2-N4    1.357
N4-C5    1.455
C5-C6    1.521
C5-C7    1.526
C7-C8    1.532
C8-C9    1.506
C9:C10   1.396
C10:C11  1.390
C11:C12  1.391
C12:C13  1.390
C13:C14  1.393
C14:C9   1.395

angle        value (degrees)
C1-C2-O3     121.5
C1-C2-N4     115.4
O3-C2-N4     123.1
C2-N4-C5     124.1
N4-C5-C6     110.0
N4-C5-C7     110.1
C6-C5-C7     111.7
C5-C7-C8     113.4
C7-C8-C9     112.3
C8-C9-C10    119.7
C8-C9-C14    121.6
C10-C9-C14   118.7
C9-C10-C11   121.0
C10-C11-C12  119.9

CC(=O)NC[C@@H](C)C#N:

bond   length (Å)
C1-C2  1.506
C2=O3  1.219
C2-N4  1.363
N4-C5  1.443
C5-C6  1.534
C6-C7  1.526
C6-C8  1.466
C8#N9  1.157

angle     value (degrees)
C1-C2-O3  122.5
C1-C2-N4  116.0
O3-C2-N4  121.5
C2-N4-C5  120.0
N4-C5-C6  113.0
C5-C6-C7  111.3
C5-C6-C8  109.0
C7-C6-C8  111.2
C6-C8-N9  177.4